Acidities, computed (gas phase, 298.15 K, from a machine-learned potential, ±0.5 kcal/mol)

**CC(=O)C(C)CS**

ion formed: atom | deprotonation enthalpy (kcal/mol)
- CC(=O)C(C)C[S-]: S | 347.3
- [CH2-]C(=O)C(C)CS: C | 359.9
- CC(=O)[C-](C)CS: C | 360.1

**CC(=O)C(C)C[N+](=O)[O-]**

- CC(=O)C(C)[CH-][N+](=O)[O-]: C | 347.1
- CC(=O)[C-](C)C[N+](=O)[O-]: C | 353.0
- [CH2-]C(=O)C(C)C[N+](=O)[O-]: C | 354.8

**CC(=O)CC(C)C(C)=O**

- CC(=O)[CH-]C(C)C(C)=O: C | 355.9
- CC(=O)C[C-](C)C(C)=O: C | 359.3
- [CH2-]C(=O)C(C)CC(C)=O: C | 361.7
- [CH2-]C(=O)CC(C)C(C)=O: C | 362.3

**CC(=O)CC(C)C1CC1**

- CC(=O)[CH-]C(C)C1CC1: C | 364.2
- [CH2-]C(=O)CC(C)C1CC1: C | 365.8

**CC(=O)CC(C)N(C)C**

- CC(=O)[CH-]C(C)N(C)C: C | 361.4
- [CH2-]C(=O)CC(C)N(C)C: C | 365.4

**CC(=O)CC(C)[N+](=O)[O-]**

- CC(=O)C[C-](C)[N+](=O)[O-]: C | 348.2
- CC(=O)[CH-]C(C)[N+](=O)[O-]: C | 351.1
- [CH2-]C(=O)CC(C)[N+](=O)[O-]: C | 354.9

**CC(=O)NC(C)C**

- CC(=O)[N-]C(C)C: N | 359.9
- [CH2-]C(=O)NC(C)C: C | 377.1

**CC(=O)NC(C)CCO**

- CC(=O)[N-]C(C)CCO: N | 350.3
- [CH2-]C(=O)NC(C)CCO: C | 367.8